Calculated positions (pm) and forces (nN, ±0.014), distorted molecules. Atoms in the order of the SMILES, hydrogens last

# CC(C)(C)[C@@H]1CC[C@H]1CN

Energy above the relaxed shape: 58 zJ

C1: at (-93.7, 148.1, -138.6); force (0.083, -2.301, -3.202)
C2: at (41.0, 113.1, -82.3); force (-0.026, 1.227, 4.575)
C3: at (111.1, 245.3, -35.3); force (1.074, -0.950, -2.423)
C4: at (124.2, 42.2, -182.7); force (2.237, -0.806, -0.793)
C5: at (19.6, 31.1, 51.4); force (1.748, 0.221, -3.417)
C6: at (142.9, -20.5, 128.2); force (-0.578, 0.582, 1.283)
C7: at (61.2, -145.1, 164.5); force (-1.132, -0.472, 0.814)
C8: at (-32.4, -112.3, 44.7); force (1.445, -1.594, -0.531)
C9: at (-176.9, -137.9, 58.6); force (-2.589, -1.772, 2.261)
N10: at (-205.9, -285.1, 74.8); force (1.993, 1.378, -0.450)
H11: at (-81.9, 216.6, -224.0); force (-0.211, -0.516, 0.140)
H12: at (-157.6, 194.6, -70.0); force (-1.384, 1.153, 1.989)
H13: at (-144.8, 53.5, -173.0); force (0.647, 1.610, 0.196)
H14: at (52.1, 304.0, 33.2); force (-0.368, -0.060, 0.601)
H15: at (211.7, 225.5, 4.8); force (-0.721, -0.030, 0.241)
H16: at (128.6, 307.4, -124.6); force (-0.172, -0.036, 0.328)
H17: at (83.5, -51.7, -218.6); force (-0.601, -0.200, 0.150)
H18: at (138.9, 104.1, -270.6); force (-0.033, 0.346, -0.293)
H19: at (225.8, 17.9, -146.3); force (-0.710, 0.338, 0.021)
H20: at (-41.6, 91.2, 114.7); force (-0.925, 0.637, 1.026)
H21: at (223.9, -46.2, 64.3); force (0.989, -0.212, -1.066)
H22: at (181.7, 41.3, 209.6); force (-0.161, -0.161, -0.114)
H23: at (108.5, -243.7, 166.8); force (0.080, 0.394, -0.056)
H24: at (6.1, -130.2, 259.2); force (0.384, -0.082, -0.486)
H25: at (5.3, -169.6, -43.3); force (-0.258, 1.008, 0.626)
H26: at (-233.9, -104.3, -26.9); force (-0.060, 0.168, -0.498)
H27: at (-217.5, -83.6, 147.3); force (0.547, -0.027, -0.773)
H28: at (-303.8, -299.0, 86.8); force (-1.111, -0.106, 0.164)
H29: at (-160.4, -319.8, 159.0); force (-0.187, 0.265, -0.314)

# Cc1ccc(C2COOC2)cc1

Energy above the relaxed shape: 779 zJ

C1: at (-119.8, 33.8, 372.2); force (4.133, 3.997, 1.520)
C2: at (-71.6, 23.0, 232.5); force (6.611, -9.291, 4.512)
C3: at (28.5, -81.6, 194.7); force (-4.596, 0.024, 11.292)
C4: at (73.1, -112.4, 77.9); force (2.214, -1.208, -6.917)
C5: at (32.4, -36.3, -29.6); force (-3.450, 9.429, -5.425)
C6: at (86.4, -47.7, -177.1); force (-9.637, -13.487, 8.050)
C7: at (-39.7, -63.9, -272.7); force (3.596, 0.953, -5.618)
O8: at (-31.4, 55.4, -355.1); force (1.612, 1.402, 0.733)
O9: at (120.4, 70.4, -361.3); force (-2.539, 0.268, -1.699)
C10: at (149.5, 59.0, -225.5); force (14.466, 0.400, -8.989)
C11: at (-58.9, 83.8, -15.0); force (4.939, -11.715, 12.970)
C12: at (-108.5, 90.7, 133.5); force (-6.427, 12.651, -15.244)
H13: at (-219.4, 6.6, 384.4); force (-2.574, -1.306, 0.453)
H14: at (-49.5, -15.5, 444.5); force (-1.460, 0.336, -1.129)
H15: at (-114.3, 145.5, 396.8); force (-0.288, -2.285, -0.091)
H16: at (45.9, -152.8, 278.1); force (0.569, 0.993, -0.732)
H17: at (139.3, -194.8, 51.1); force (-0.171, 0.053, 1.061)
H18: at (131.4, -149.8, -174.7); force (0.747, 1.600, -1.042)
H19: at (-139.7, -56.8, -238.0); force (-1.035, -0.985, 1.393)
H20: at (-19.4, -136.2, -358.4); force (-0.865, -0.489, 3.158)
H21: at (143.1, 144.8, -181.0); force (-1.454, 7.788, 4.494)
H22: at (277.3, 40.9, -236.9); force (-5.233, 0.718, 0.962)
H23: at (-93.5, 143.7, -86.2); force (-2.042, 3.727, -4.616)
H24: at (-189.1, 181.6, 137.0); force (2.884, -3.573, 0.907)

# F/N=C\C=C\c1ccc(C(F)(F)F)cc1

Energy above the relaxed shape: 705 zJ

F1: at (52.2, 203.2, -479.1); force (2.013, -1.876, 0.411)
N2: at (171.6, 110.7, -475.3); force (-1.687, 9.117, -14.770)
C3: at (179.2, 54.9, -372.8); force (3.246, -7.329, 8.974)
C4: at (92.8, 61.9, -267.1); force (-6.391, -1.639, 11.969)
C5: at (111.2, -30.9, -156.0); force (-9.778, 12.636, -2.430)
C6: at (44.9, -14.0, -23.8); force (-3.594, -4.062, 3.399)
C7: at (-71.1, 55.5, 17.0); force (2.354, 6.584, -11.856)
C8: at (-143.4, 52.0, 130.6); force (1.073, -0.042, -2.907)
C9: at (-96.2, -40.8, 212.3); force (1.031, -0.916, 10.125)
C10: at (-174.4, -39.1, 348.3); force (4.833, 1.480, -3.648)
F11: at (-190.4, -157.4, 385.6); force (0.183, -7.712, 3.787)
F12: at (-109.6, 26.8, 452.6); force (-2.320, -0.119, -2.501)
F13: at (-295.1, -0.9, 319.0); force (-2.880, 3.884, 1.415)
C14: at (25.6, -117.5, 199.7); force (-7.335, -0.565, 6.612)
C15: at (69.7, -112.6, 78.7); force (9.016, -0.201, -8.480)
H16: at (268.2, -12.5, -369.4); force (-1.184, 0.685, 0.114)
H17: at (4.2, 140.4, -248.7); force (3.758, -2.937, -1.958)
H18: at (193.6, -77.4, -164.1); force (9.017, -6.742, -0.080)
H19: at (-98.4, 134.1, -66.8); force (-0.067, -2.121, 2.932)
H20: at (-228.9, 113.4, 139.9); force (-0.842, 0.382, 0.715)
H21: at (50.7, -195.9, 278.1); force (-0.267, 2.127, -1.957)
H22: at (157.3, -172.8, 54.3); force (-0.179, -0.637, 0.131)

# NC/C=C\C=N\S

Energy above the relaxed shape: 765 zJ

N1: at (-34.3, 76.6, -243.6); force (-16.946, 1.161, -12.387)
C2: at (51.0, 26.1, -158.0); force (-5.136, 4.863, 9.665)
C3: at (21.3, 123.1, -44.6); force (1.310, -6.608, 12.537)
C4: at (6.9, 85.1, 100.3); force (2.706, -14.377, -21.439)
C5: at (-1.5, -72.4, 135.8); force (1.202, 7.575, -2.816)
N6: at (-27.0, -81.6, 258.4); force (-0.661, -5.578, 2.400)
S7: at (-37.3, -263.3, 316.3); force (0.240, 3.137, -0.938)
H8: at (-148.1, 56.8, -227.2); force (6.027, 1.291, 0.888)
H9: at (-40.3, 30.3, -337.3); force (1.767, 0.835, 1.121)
H10: at (129.8, 61.6, -194.7); force (12.384, 2.555, -3.830)
H11: at (44.5, -69.0, -140.4); force (0.280, -8.705, 2.276)
H12: at (42.9, 223.1, -54.8); force (0.127, 3.345, -1.567)
H13: at (-7.2, 144.0, 167.9); force (-2.513, 10.753, 12.174)
H14: at (25.5, -139.8, 51.5); force (-0.751, -0.123, 1.782)
H15: at (-53.8, -223.4, 442.4); force (-0.033, -0.125, 0.138)